Reaction energies (computed, isolated molecules, 298.15 K, from a machine-learned potential, ±0.5 kcal/mol)

reaction: type; heat of reaction (kcal/mol)
- CC(N)(O)C=O + water, O -> CC(N)(O)C(O)O: hydration of the carbonyl group; -11.3
- CC(N)(O)C=O + methylamine, CN -> CN=CC(C)(N)O + water, O: imine formation with methylamine; -6.5
- CC(N)(O)C=O -> C=C(N)C=O + water, O: loss of water; 9.3
- CC(N)(O)C=O + hydrogen, [H][H] -> CC(N)(O)CO: hydrogenation of the C=O bond; -19.4
- CC(N)(O)C=O + hydroxylamine, NO -> CC(N)(O)C=NO + water, O: oxime formation; -12.0
- CC(N)(O)C=O + methanol, CO -> COC(O)C(C)(N)O: addition of methanol to the carbonyl group; -16.2
- CC(N)(O)C=O + hydrogen cyanide, C#N -> CC(N)(O)C(O)C#N: addition of hydrogen cyanide to the carbonyl group; -16.1
- CC(N)(O)C=O + methane, C -> CC(N)O + acetaldehyde, CC=O: exchange of groups with methane; 6.5
- CC(N)(O)CC#N + chlorine, ClCl -> CC(N)(O)C(Cl)C#N + hydrogen chloride, Cl: chlorination of a saturated carbon; -22.9
- CC(N)(O)CC#N + water, O -> CC(N)(O)CC(N)=O: addition of water to the C≡N bond; -19.6
- CC(N)(O)CC#N -> CC(N)=CC#N + water, O: loss of water; 6.4
- CC(N)(O)CC#N -> C=C(N)CC#N + water, O: loss of water; 15.2
- CC(N)(O)CC#N + methane, C -> ethane, CC + N#CCC(N)O: exchange of groups with methane; 7.9
- CC(N)(O)CC#N + chlorine, ClCl -> N#CCC(N)(O)CCl + hydrogen chloride, Cl: chlorination of a saturated carbon; -26.9
- CC(N)(O)CC#N + methane, C -> acetonitrile, CC#N + CC(C)(N)O: exchange of groups with methane; 2.8
- CC(N)(O)CCl -> CC(N)=CCl + water, O: loss of water; 12.1
- CC(N)(O)CCl -> C=C(N)CCl + water, O: loss of water; 14.9
- CC(N)(O)CCl + chlorine, ClCl -> CC(N)(O)C(Cl)Cl + hydrogen chloride, Cl: chlorination of a saturated carbon; -25.1
- CC(N)(O)CCl + chlorine, ClCl -> NC(O)(CCl)CCl + hydrogen chloride, Cl: chlorination of a saturated carbon; -25.7
- CC(N)(O)CCl + methane, C -> CC(N)O + chloroethane, CCCl: exchange of groups with methane; 8.4
- CC(N)(O)CCl + water, O -> CC(N)(O)CO + hydrogen chloride, Cl: exchange of chlorine for hydroxyl; 5.2
- CC(N)(O)CN -> C=C(N)CN + water, O: loss of water; 14.6
- CC(N)(O)CN + chlorine, ClCl -> CC(N)(O)C(N)Cl + hydrogen chloride, Cl: chlorination of a saturated carbon; -35.6
- CC(N)(O)CN + methane, C -> CC(C)(N)O + methylamine, CN: exchange of groups with methane; 7.3
- CC(N)(O)CN -> CC(N)=CN + water, O: loss of water; 11.8
- CC(N)(O)CN + chlorine, ClCl -> NCC(N)(O)CCl + hydrogen chloride, Cl: chlorination of a saturated carbon; -28.5